**Computed electron affinities of radicals (gas phase, 298.15 K, ±2 kJ/mol)**

radical,anion,electron affinity (kJ/mol)
[CH2]C(=O)NCC=CCCl,[CH2-]C(=O)NCC=CCCl,169.6
CC(=O)[N]CC=CCCl,CC(=O)[N-]CC=CCCl,290.9
CCCO[CH]C(C)=O,CCCO[CH-]C(C)=O,136.9
[CH2]C(=O)COCCC,[CH2-]C(=O)COCCC,186.2
COC(=O)SC1([N]c2cc(S(N)(=O)=O)cnn2)NC1[N+](=O)[O-],COC(=O)SC1([N-]c2cc(S(N)(=O)=O)cnn2)NC1[N+](=O)[O-],351.9
COC(=O)SC1(Nc2cc(S([NH])(=O)=O)cnn2)NC1[N+](=O)[O-],COC(=O)SC1(Nc2cc(S([NH-])(=O)=O)cnn2)NC1[N+](=O)[O-],392.3
COC(=O)SC1(Nc2cc(S(N)(=O)=O)cnn2)[N]C1[N+](=O)[O-],COC(=O)SC1(Nc2cc(S(N)(=O)=O)cnn2)[N-]C1[N+](=O)[O-],373.9
NCCOC(=O)[C](O)O,NCCOC(=O)[C-](O)O,109.8
NCCOC(=O)C([O])O,NCCOC(=O)C([O-])O,295.1
[C]#CCC#[N+][O-],[C-]#CCC#[N+][O-],340.5
C#C[CH]C#[N+][O-],C#C[CH-]C#[N+][O-],187.0
[CH2]S(=O)(=O)N1CCN(CC)CC1,[CH2-]S(=O)(=O)N1CCN(CC)CC1,216.4